Reaction enthalpies from bond strengths, computed (gas phase, 298.15 K, bond dissociation enthalpies in kcal/mol, from a machine-learned potential, ±0.6 kcal/mol)

c1ccc(CSCC2CC2)cc1 + chlorine (ClCl) → ClCSCc1ccccc1 + chlorocyclopropane (ClC1CC1); broken C-C in c1ccc(CSCC2CC2)cc1 92.2, Cl-Cl in chlorine (ClCl) 57.8; formed C-Cl in ClCSCc1ccccc1 77.6, C-Cl in chlorocyclopropane (ClC1CC1) 91.7; ΔH 150.0 - 169.3 = -19.3 kcal/mol

c1ccc(CSCc2ccccc2)cc1 + hydrogen ([H][H]) → toluene (Cc1ccccc1) + SCc1ccccc1; broken C-S in c1ccc(CSCc2ccccc2)cc1 64.9, H-H in hydrogen ([H][H]) 104.1; formed C-H in toluene (Cc1ccccc1) 89.5, S-H in SCc1ccccc1 87.6; ΔH 169.0 - 177.1 = -8.1 kcal/mol

c1ccc(OCSCc2cccs2)cc1 + hydrogen fluoride (F) → FCSCc1cccs1 + phenol (Oc1ccccc1); broken C-O in c1ccc(OCSCc2cccs2)cc1 60.6, F-H in hydrogen fluoride (F) 136.3; formed C-F in FCSCc1cccs1 105.6, O-H in phenol (Oc1ccccc1) 87.6; ΔH 196.9 - 193.2 = 3.7 kcal/mol

c1csc(CSCc2ccncc2)c1 + hydrogen bromide (Br) → BrCc1ccncc1 + SCc1cccs1; broken C-S in c1csc(CSCc2ccncc2)c1 66.3, Br-H in hydrogen bromide (Br) 87.2; formed C-Br in BrCc1ccncc1 58.4, S-H in SCc1cccs1 88.0; ΔH 153.5 - 146.4 = 7.1 kcal/mol